# Reaction enthalpies from bond strengths, calculated (gas phase, 298.15 K, bond dissociation enthalpies in kcal/mol, ±0.7 kcal/mol)

O=CN1CCN(O)CC1 + hydrogen peroxide, OO -> O=C(O)N1CCN(O)CC1 + water, O; broken C-H in O=CN1CCN(O)CC1 94.4, O-O in hydrogen peroxide, OO 50.1; formed C-O in O=C(O)N1CCN(O)CC1 108.0, H-O in water, O 118.6; ΔH 144.5 - 226.6 = -82.1 kcal/mol

CP(C)C(Oc1occ(Cl)c1S(=O)(=O)NC(C)(C)C)C(N)=O + chloromethane, CCl -> methane, C + CP(C)C(Oc1occ(Cl)c1S(=O)(=O)NC(C)(C)CCl)C(N)=O; broken H-C in CP(C)C(Oc1occ(Cl)c1S(=O)(=O)NC(C)(C)C)C(N)=O 102.8, C-Cl in chloromethane, CCl 83.6; formed H-C in methane, C 104.7, C-Cl in CP(C)C(Oc1occ(Cl)c1S(=O)(=O)NC(C)(C)CCl)C(N)=O 85.6; ΔH 186.4 - 190.3 = -3.9 kcal/mol